Computed vibrations (gas phase, harmonic)

C=C(CO/C=C/Br)c1ccc(OC)cc1, C12H13BrO2

Harmonic vibrations (cm^-1): 14, 36, 65, 86, 106, 139, 145, 185, 210, 243, 270, 276, 297, 314, 382, 422, 445, 479, 504, 524, 536, 631, 644, 687, 714, 752, 759, 821, 825, 829, 851, 916, 939, 950, 954, 979, 991, 1029, 1037, 1081, 1132, 1139, 1183, 1186, 1202, 1213, 1261, 1288, 1304, 1327, 1341, 1349, 1354, 1388, 1447, 1458, 1480, 1498, 1507, 1517, 1557, 1620, 1660, 1666, 1678, 3024, 3036, 3092, 3099, 3145, 3160, 3188, 3195, 3208, 3214, 3222, 3237, 3263
Zero-point energy: 6.069 eV
Entropy at 298.15 K (vibrations below 60 cm^-1 counted as 60): 517.9 J/(mol K)
Rotational constants (GHz): 0.726, 0.192, 0.176

C=C(CO/C=C/Br)c1ccco1, C9H9BrO2

Harmonic vibrations (cm^-1): 26, 50, 76, 105, 137, 160, 200, 223, 273, 311, 372, 460, 515, 586, 604, 632, 689, 747, 749, 760, 827, 836, 882, 900, 928, 934, 954, 988, 1005, 1030, 1041, 1109, 1148, 1199, 1209, 1257, 1259, 1268, 1344, 1360, 1405, 1436, 1454, 1514, 1534, 1610, 1660, 1692, 3010, 3069, 3161, 3214, 3253, 3258, 3262, 3272, 3294
Zero-point energy: 4.355 eV
Entropy at 298.15 K (vibrations below 60 cm^-1 counted as 60): 461.0 J/(mol K)
Rotational constants (GHz): 1.972, 0.210, 0.194